Calculated bonds broken and formed (isolated molecules, 298.15 K, bond dissociation enthalpies in kcal/mol, ±0.6 kcal/mol):

COc1cccc2ccc(C(C)(C)C)cc12 + chlorine (ClCl) → hydrogen chloride (Cl) + COc1cccc2c(Cl)cc(C(C)(C)C)cc12; broken H-C in COc1cccc2ccc(C(C)(C)C)cc12 112.8, Cl-Cl in chlorine (ClCl) 57.8; formed H-Cl in hydrogen chloride (Cl) 103.0, C-Cl in COc1cccc2c(Cl)cc(C(C)(C)C)cc12 97.3; ΔH 170.6 - 200.3 = -29.7 kcal/mol

CSCSCN + hydrogen chloride (Cl) → NCSCCl + methanethiol (CS); broken C-S in CSCSCN 66.4, Cl-H in hydrogen chloride (Cl) 103.0; formed C-Cl in NCSCCl 75.8, S-H in methanethiol (CS) 86.1; ΔH 169.4 - 161.9 = 7.5 kcal/mol

COc1cccc(C(C)(C)C)c1C#N + hydrogen chloride (Cl) → chloromethane (CCl) + COc1cccc(C(C)C)c1C#N; broken C-C in COc1cccc(C(C)(C)C)c1C#N 76.3, Cl-H in hydrogen chloride (Cl) 103.0; formed C-Cl in chloromethane (CCl) 83.6, C-H in COc1cccc(C(C)C)c1C#N 89.1; ΔH 179.3 - 172.7 = 6.6 kcal/mol

COC(=O)c1ccc(C(F)(F)F)cn1 + chlorine (ClCl) → COC(=O)c1ncc(C(F)(F)F)cc1Cl + hydrogen chloride (Cl); broken C-H in COC(=O)c1ccc(C(F)(F)F)cn1 115.6, Cl-Cl in chlorine (ClCl) 57.8; formed C-Cl in COC(=O)c1ncc(C(F)(F)F)cc1Cl 93.5, H-Cl in hydrogen chloride (Cl) 103.0; ΔH 173.4 - 196.5 = -23.1 kcal/mol